Molecules relaxed and distorted, computed positions (bohr). Atoms in the order of the SMILES, hydrogens last

CC#C/C(CSC)=N/O

Relaxed:
18
positions
C -5.244 -0.808 4.726
C -3.023 -0.097 3.263
C -1.204 0.520 2.030
C 1.017 1.069 0.596
C 2.852 -1.035 0.107
S 1.643 -3.233 -2.219
C 1.441 -1.152 -4.901
N 1.239 3.349 -0.222
O 3.469 3.672 -1.615
H -6.393 -2.156 3.680
H -4.691 -1.677 6.507
H -6.398 0.844 5.140
H 3.092 -2.140 1.826
H 4.670 -0.296 -0.494
H 0.705 -2.277 -6.456
H 3.294 -0.417 -5.401
H 0.152 0.404 -4.524
H 3.383 5.430 -2.042

0.0329 hartree higher:
18
positions
C -5.157 -0.819 4.730
C -2.991 -0.110 3.433
C -1.241 0.536 1.976
C 0.981 1.101 0.606
C 2.872 -0.879 0.191
S 1.662 -3.305 -2.127
C 1.611 -1.057 -4.886
N 1.058 3.348 -0.251
O 3.555 3.645 -1.722
H -6.350 -2.204 3.643
H -4.638 -1.670 6.589
H -6.549 0.799 5.181
H 3.081 -2.166 1.776
H 4.602 -0.223 -0.538
H 0.723 -2.259 -6.450
H 3.420 -0.430 -5.575
H 0.161 0.379 -4.542
H 3.490 5.495 -2.033

CC(=O)c1ccc(CN)cc1

0.0141 hartree higher:
22
positions
C 4.222 5.348 1.802
C 1.984 4.015 3.031
O 1.185 4.722 5.102
C 0.821 1.845 1.728
C -1.078 0.465 2.858
C -2.175 -1.549 1.757
C -1.375 -2.232 -0.666
C -2.577 -4.630 -1.879
N -2.889 -4.214 -4.576
C 0.555 -0.946 -1.856
C 1.634 1.109 -0.770
H 3.676 6.137 -0.043
H 4.844 6.815 3.029
H 5.825 4.050 1.593
H -1.719 1.100 4.804
H -3.682 -2.641 2.635
H -4.316 -5.054 -0.952
H -1.348 -6.204 -1.550
H -4.184 -2.906 -4.990
H -3.468 -5.889 -5.470
H 1.001 -1.573 -3.752
H 3.112 2.083 -1.642

Relaxed:
22
positions
C 4.210 5.368 1.820
C 2.003 4.040 3.042
O 1.200 4.727 5.081
C 0.843 1.844 1.703
C -1.078 0.499 2.908
C -2.192 -1.556 1.723
C -1.414 -2.315 -0.680
C -2.575 -4.605 -1.911
N -2.865 -4.249 -4.631
C 0.489 -0.956 -1.891
C 1.613 1.100 -0.706
H 3.684 6.116 -0.025
H 4.815 6.901 3.039
H 5.765 4.048 1.534
H -1.670 1.100 4.767
H -3.684 -2.588 2.668
H -4.340 -5.058 -0.929
H -1.310 -6.213 -1.635
H -4.202 -2.927 -4.982
H -3.455 -5.870 -5.451
H 1.069 -1.520 -3.766
H 3.091 2.121 -1.677